Electron affinities of radicals (computed, gas phase, 298.15 K, machine-learned potential, ±0.5 kcal/mol):

radical: anion | electron affinity (kcal/mol)
- CSC(O)C=C[CH]C(=O)O: CSC(O)C=C[CH-]C(=O)O | 51.2
- CSC(O)C=CCC([O])=O: CSC(O)C=CCC(=O)[O-] | 94.6